Distorted molecules, calculated positions (Å), displacements from the relaxed shape (Å), forces (kcal/mol/Å, ±0.2) and work on the way back, half of force times distance (kcal/mol). Atoms in the order of the SMILES, hydrogens last

CC(=O)N/C=C\C=N\S

atom x y z dx dy dz Fx Fy Fz work
C1 -2.039 0.032 2.071 -0.021 0.077 0.155 -108.7 -313.9 -723.1 67.0
C2 -0.905 -0.915 1.531 -0.029 0.032 -0.001 55.4 -31.4 15.6 1.3
O3 -0.601 -1.998 2.093 0.033 -0.012 -0.018 -27.7 67.5 -33.5 0.6
N4 -0.108 -0.464 0.398 0.002 0.033 -0.079 40.1 -213.0 133.5 8.7
C5 1.010 -1.211 -0.060 0.034 -0.017 -0.072 -66.4 30.5 7.2 1.6
C6 1.735 -0.881 -1.143 -0.010 -0.096 -0.124 -66.1 35.4 46.7 4.3
C7 1.491 0.351 -1.813 -0.060 -0.078 -0.033 93.5 64.0 -55.1 4.4
N8 0.688 1.285 -1.446 0.093 0.025 0.083 -42.4 10.9 -19.5 2.6
S9 0.388 2.664 -2.577 -0.141 0.031 -0.045 36.3 -38.8 9.0 3.4
H10 -1.911 0.353 2.742 -0.121 -0.058 -0.135 141.2 309.1 669.6 62.7
H11 -2.843 -0.686 2.112 0.069 -0.036 0.074 -14.8 7.2 0.6 0.6
H12 -2.232 0.858 1.293 -0.032 0.119 0.110 0.6 -32.0 25.3 0.5
H13 -0.347 0.282 0.007 -0.021 -0.090 0.005 -50.8 182.7 -98.1 7.9
H14 1.099 -2.116 0.474 -0.072 -0.003 -0.069 10.9 -17.3 14.2 0.9
H15 2.561 -1.448 -1.190 -0.014 -0.037 0.117 65.8 -36.6 -30.2 1.6
H16 2.400 0.698 -2.558 0.141 0.082 0.030 -54.8 -28.0 22.4 4.7
H17 -0.569 3.209 -1.875 -0.032 0.040 0.062 -12.3 3.9 15.4 -0.8

Sum of the work: 172.0 kcal/mol. Energy above the relaxed shape: 135.1 kcal/mol

C=C[C@H](S/C=C\c1cccs1)C(=O)OC

atom x y z dx dy dz Fx Fy Fz work
C1 -2.338 -1.679 2.244 -0.009 0.011 0.040 9.9 4.0 -47.9 1.0
C2 -1.931 -0.487 1.763 -0.008 0.001 -0.035 -6.4 -13.8 50.9 0.9
C3 -1.614 -0.150 0.384 0.008 0.023 0.017 15.1 -26.4 -32.0 0.5
S4 0.148 0.326 0.133 0.026 0.001 -0.013 -7.2 -1.5 4.8 0.1
C5 0.856 -1.234 0.445 -0.006 -0.014 -0.015 5.8 -2.9 1.6 0.0
C6 2.148 -1.550 0.229 -0.006 -0.016 -0.029 12.6 3.1 3.5 0.1
C7 3.222 -0.685 -0.286 0.016 0.008 -0.013 -25.8 -9.8 -1.4 0.2
C8 3.240 0.641 -0.656 0.009 -0.005 -0.058 -15.9 2.1 19.3 0.6
C9 4.502 1.075 -1.072 0.013 0.003 0.023 12.7 -7.5 -13.3 0.1
C10 5.425 0.060 -1.127 0.016 -0.001 0.014 -12.0 2.7 3.6 0.1
S11 4.730 -1.394 -0.591 -0.017 0.016 -0.010 17.2 -14.4 0.7 0.3
C12 -2.426 0.986 -0.094 0.029 -0.020 -0.001 -22.4 41.4 -0.8 0.7
O13 -2.289 2.129 0.291 -0.003 -0.012 0.022 -0.1 -16.3 -6.2 0.0
O14 -3.395 0.611 -0.952 0.025 -0.003 -0.022 4.5 -13.7 16.0 0.1
C15 -4.293 1.638 -1.331 -0.015 -0.037 0.044 20.8 23.4 -41.8 1.5
H16 -2.499 -1.895 3.269 0.028 -0.005 0.023 -2.9 3.3 15.6 -0.1
H17 -2.481 -2.499 1.532 -0.002 -0.001 0.031 -0.4 3.6 7.4 -0.1
H18 -1.775 0.304 2.478 -0.003 -0.020 -0.021 0.8 7.4 1.9 0.1
H19 -1.797 -1.005 -0.270 0.032 0.023 0.001 -0.2 1.0 1.0 0.0
H20 0.211 -1.969 0.921 0.008 -0.006 0.028 0.9 3.7 -3.4 0.1
H21 2.469 -2.548 0.546 0.023 -0.004 0.020 -4.1 7.8 -4.6 0.1
H22 2.387 1.287 -0.512 -0.002 -0.022 -0.035 1.9 2.0 -3.3 0.0
H23 4.722 2.062 -1.404 0.019 -0.022 -0.002 1.7 12.9 -1.7 0.1
H24 6.433 0.090 -1.473 0.001 -0.017 -0.003 8.6 1.1 -1.2 0.0
H25 -3.700 2.399 -1.882 -0.001 -0.030 0.019 -12.0 -7.8 6.8 -0.2
H26 -4.785 2.147 -0.536 -0.009 0.013 -0.012 -4.5 -0.1 21.7 0.1
H27 -5.018 1.211 -2.016 -0.021 0.004 0.021 1.5 -5.4 2.9 0.0

Sum of the work: 6.2 kcal/mol. Energy above the relaxed shape: 6.2 kcal/mol